Calculated effects of one substituent (gas phase, 298.15 K, machine-learned potential, ±0.4 kcal/mol)

**Bond dissociation enthalpy**

substituent,molecule,product,bond dissociation enthalpy (kcal/mol)
isopropenyl,C=C(C)CC(N)C(=O)O,C=C(C)C[C](N)C(=O)O + [H],78.3
H,CC(N)C(=O)O,C[C](N)C(=O)O + [H],78.4
difluoromethyl,NC(CC(F)F)C(=O)O,N[C](CC(F)F)C(=O)O + [H],78.6
carboxy,NC(CC(=O)O)C(=O)O,N[C](CC(=O)O)C(=O)O + [H],79.1
mercapto,NC(CS)C(=O)O,N[C](CS)C(=O)O + [H],80.0
methoxy,COCC(N)C(=O)O,COC[C](N)C(=O)O + [H],80.0

**Proton affinity**

substituent,molecule,product,proton affinity (kcal/mol)
cyano,N#CC(CN)CN,N#CC(CN)C[NH3+],224.6
4-nitrophenyl,NCC(CN)c1ccc([N+](=O)[O-])cc1,NCC(C[NH3+])c1ccc([N+](=O)[O-])cc1,228.3
hydroxy,NCC(O)CN,NCC(O)C[NH3+],232.5
ethynyl,C#CC(CN)CN,C#CC(CN)C[NH3+],233.6
H,NCCCN,NCCC[NH3+],233.9
cyclopropyl,NCC(CN)C1CC1,NCC(C[NH3+])C1CC1,235.9
amino,NCC(N)CN,NCC(N)C[NH3+],237.0
aminomethyl,NCC(CN)CN,NCC(CN)C[NH3+],241.0